Geometry, calculated (isolated molecules, Å, at the energy minimum)

O=C(/C=C(\O)F)CC1CC1, C7H9FO2

Rotational constants (GHz): 3.132, 0.632, 0.591

19
O=C(/C=C(\O)F)CC1CC1
H 0.3475 1.3210 -1.4841
H 1.4143 -2.4421 0.3867
C 1.6677 -1.4033 0.2444
H 2.5816 -1.7935 -1.7476
H 1.9313 -0.8692 1.1454
H 0.1954 -1.1871 -1.3823
C 0.9311 -0.6351 -0.8136
C -2.9066 0.6330 0.8136
H -2.0727 0.2940 -1.1036
C 0.5888 0.8134 -0.5482
O -2.7983 0.9621 2.0566
H 3.1011 -0.2267 -0.9801
F -4.1390 0.3414 0.4652
H -1.8002 1.1546 2.1634
C 2.3662 -1.0162 -1.0311
C -0.5756 0.9134 0.3986
H 1.4353 1.3169 -0.0835
C -1.8873 0.5787 -0.0828
O -0.3805 1.2448 1.5831

O=C(/C=C(\O)F)CCCl, C5H6ClFO2

Rotational constants (GHz): 2.847, 0.631, 0.608

15
O=C(/C=C(\O)F)CCCl
F 1.2978 2.1767 2.6912
H -0.3798 -1.6961 -2.7533
C -0.3043 -1.5356 -1.6830
H -1.1427 -1.9988 -1.1741
O -1.0972 -0.4571 0.8201
H -1.0901 0.4401 -1.7832
C -0.2202 -0.0623 -1.3504
C 0.6145 1.1393 0.7213
H -0.8157 0.0958 2.2257
Cl 1.1696 -2.3847 -1.1352
H 1.3412 1.6823 0.1442
C -0.2693 0.1779 0.1394
C 0.5202 1.3251 2.0672
O -0.2986 0.7158 2.8527
H 0.6745 0.3817 -1.7824

O=C(/C=C(/O)F)CCF, C5H6F2O2

Rotational constants (GHz): 3.039, 0.812, 0.646

15
O=C(/C=C(/O)F)CCF
O -1.7295 1.1995 -0.2038
F -1.5902 -2.3024 1.8638
C -0.4961 -0.6776 0.5606
C 0.4848 1.2281 -0.8889
H -0.1548 -1.4524 -0.1272
H 0.2952 2.1606 -1.3964
H -2.1340 -0.3658 1.9366
C 1.7257 0.7448 -0.9727
O 2.7156 1.3366 -1.6348
H -2.5803 -1.2436 0.4671
C -0.6525 0.6285 -0.1830
F 2.1183 -0.3907 -0.4010
H 3.5125 0.8054 -1.5444
C -1.7960 -1.0953 1.2050
H 0.2813 -0.5759 1.3191

O=C(/C=C(\O)F)CCF, C5H6F2O2

Rotational constants (GHz): 3.632, 0.790, 0.747

15
O=C(/C=C(\O)F)CCF
C -1.9939 0.1863 -1.0851
H -2.7893 0.8535 -1.4111
O 0.7139 -0.7642 -1.0279
H -0.4745 1.6590 -1.2812
H 1.8558 -1.4525 -0.2824
C 0.3202 0.0504 -0.1703
C 0.9332 0.1509 1.1171
C -0.8300 0.9634 -0.5177
C 1.9698 -0.6955 1.3709
F -2.5139 -0.6375 -0.0962
H 0.5944 0.8420 1.8676
O 2.4416 -1.5680 0.5500
F 2.5897 -0.6830 2.5265
H -1.1460 1.5403 0.3494
H -1.6710 -0.4450 -1.9096